Deprotonation enthalpies of OC(OCCn1ncnn1)C1CCCCOC1, computed (isolated molecules, 298.15 K, ±0.03 eV):

ion formed: atom, deprotonation enthalpy (eV)
[O-]C(OCCn1ncnn1)C1CCCCOC1: O, 15.220